Conformers, computed (isolated molecules, atoms numbered as in the SMILES, hydrogens last, from a machine-learned potential, ±0.4 kJ/mol)

**C=CC[C@H](N)CCF**

| conformer | shape | ΔE (kJ/mol) |
| --- | --- | --- |
| 1 | C1-C2-C3-C4 113°; C2-C3-C4-N5 -64°; C3-C4-N5-H15 179°; C3-C4-C6-C7 -164°; C4-C6-C7-F8 -63° | 0.00 |
| 2 | C1-C2-C3-C4 -106°; C2-C3-C4-N5 64°; C3-C4-N5-H15 69°; C3-C4-C6-C7 -166°; C4-C6-C7-F8 66° | 0.02 |
| 3 | C1-C2-C3-C4 -119°; C2-C3-C4-N5 -171°; C3-C4-N5-H15 -177°; C3-C4-C6-C7 -164°; C4-C6-C7-F8 -64° | 1.39 |
| 4 | C1-C2-C3-C4 -111°; C2-C3-C4-N5 -58°; C3-C4-N5-H15 -172°; C3-C4-C6-C7 -165°; C4-C6-C7-F8 -66° | 2.88 |
| 5 | C1-C2-C3-C4 -119°; C2-C3-C4-N5 -168°; C3-C4-N5-H15 -56°; C3-C4-C6-C7 -165°; C4-C6-C7-F8 -64° | 4.51 |

**C=CC[C@H](N)COC(C)=O**

| conformer | shape | ΔE (kJ/mol) |
| --- | --- | --- |
| 1 | C1-C2-C3-C4 112°; C2-C3-C4-N5 -65°; C3-C4-N5-H17 178°; C3-C4-C6-O7 -178°; C4-C6-O7-C8 86° | 0.00 |
| 2 | C1-C2-C3-C4 -119°; C2-C3-C4-N5 -173°; C3-C4-N5-H17 -179°; C3-C4-C6-O7 -178°; C4-C6-O7-C8 -180° | 2.80 |
| 3 | C1-C2-C3-C4 -104°; C2-C3-C4-N5 65°; C3-C4-N5-H17 -61°; C3-C4-C6-O7 -53°; C4-C6-O7-C8 -82° | 4.75 |
| 4 | C1-C2-C3-C4 -106°; C2-C3-C4-N5 65°; C3-C4-N5-H17 -57°; C3-C4-C6-O7 -175°; C4-C6-O7-C8 86° | 4.77 |
| 5 | C1-C2-C3-C4 112°; C2-C3-C4-N5 -63°; C3-C4-N5-H17 58°; C3-C4-C6-O7 -59°; C4-C6-O7-C8 175° | 5.19 |

**C=CC[C@H](N)COc1ccccc1**

| conformer | shape | ΔE (kJ/mol) |
| --- | --- | --- |
| 1 | C1-C2-C3-C4 -121°; C2-C3-C4-N5 -174°; C3-C4-N5-H20 -177°; C3-C4-C6-O7 -177°; C4-C6-O7-C8 179° | 0.00 |
| 2 | C1-C2-C3-C4 -111°; C2-C3-C4-N5 -59°; C3-C4-N5-H20 -173°; C3-C4-C6-O7 -176°; C4-C6-O7-C8 -180° | 0.92 |
| 3 | C1-C2-C3-C4 -113°; C2-C3-C4-N5 -176°; C3-C4-N5-H20 -64°; C3-C4-C6-O7 61°; C4-C6-O7-C8 -178° | 1.28 |
| 4 | C1-C2-C3-C4 -113°; C2-C3-C4-N5 -175°; C3-C4-N5-H20 175°; C3-C4-C6-O7 61°; C4-C6-O7-C8 -178° | 1.92 |